Conformers, computed (gas phase, atoms numbered as in the SMILES, hydrogens last, ±0.004 eV)

O=S(=O)(c1nnc2c(n1)CCCCC2)[C@@]12CCCC[C@@H]1CCS2:

| conformer | shape | ΔE (eV) |
| --- | --- | --- |
| 1 | O1-S2-C4-N5 178°; O1-S2-C15-C16 -172°; S2 on C15 equatorial; S23 on C15 axial; C21 on C20 equatorial | 0.000 |
| 2 | O1-S2-C4-N5 172°; O1-S2-C15-C16 51°; S2 on C15 equatorial; S23 on C15 axial; C21 on C20 equatorial | 0.015 |
| 3 | O1-S2-C4-N5 -55°; O1-S2-C15-C16 -85° | 0.048 |
| 4 | O1-S2-C4-N5 -171°; O1-S2-C15-C16 -165°; S2 on C15 axial; S23 on C15 equatorial; C21 on C20 axial | 0.049 |
| 5 | O1-S2-C4-N5 124°; O1-S2-C15-C16 -89°; S2 on C15 axial; S23 on C15 equatorial; C21 on C20 axial | 0.056 |

O=S(=O)(c1nnc2c(n1)CCCCC2)[C@@]12CCCC[C@H]1CCS2:

| conformer | shape | ΔE (eV) |
| --- | --- | --- |
| 1 | O1-S2-C4-N5 55°; O1-S2-C15-C16 -35°; S2 on C15 axial; S23 on C15 equatorial; C21 on C20 equatorial | 0.000 |
| 2 | O1-S2-C4-N5 54°; O1-S2-C15-C16 -35°; S2 on C15 axial; S23 on C15 equatorial; C21 on C20 equatorial | 0.004 |
| 3 | O1-S2-C4-N5 -165°; O1-S2-C15-C16 28°; S2 on C15 axial; S23 on C15 equatorial; C21 on C20 equatorial | 0.043 |
| 4 | O1-S2-C4-N5 138°; O1-S2-C15-C16 -111°; S2 on C15 axial; S23 on C15 equatorial; C21 on C20 equatorial | 0.099 |

O=S(=O)(c1nnc2nc(Cl)nnc2n1)c1nnns1:

| conformer | shape | ΔE (eV) |
| --- | --- | --- |
| 1 | O1-S2-C4-N5 63°; O1-S2-C15-N16 -165° | 0.000 |
| 2 | O1-S2-C4-N5 96°; O1-S2-C15-N16 178° | 0.018 |

O=S(=O)(c1nnc[nH]1)[C@@]12[C@H](Br)CC[C@@H]1[C@@H]2OCSc1ccccn1:

| conformer | shape | ΔE (eV) |
| --- | --- | --- |
| 1 | O1-S2-C4-N5 -35°; O1-S2-C9-C10 -163°; C14-C15-O16-C17 157°; C15-O16-C17-S18 68°; O16-C17-S18-C19 -104° | 0.000 |
| 2 | O1-S2-C4-N5 62°; O1-S2-C9-C10 -172°; C14-C15-O16-C17 -169°; C15-O16-C17-S18 -169°; O16-C17-S18-C19 79° | 0.132 |
| 3 | O1-S2-C4-N5 -168°; O1-S2-C9-C10 53°; C14-C15-O16-C17 -168°; C15-O16-C17-S18 180°; O16-C17-S18-C19 80° | 0.135 |
| 4 | O1-S2-C4-N5 -61°; O1-S2-C9-C10 47°; C14-C15-O16-C17 -170°; C15-O16-C17-S18 -67°; O16-C17-S18-C19 103° | 0.160 |
| 5 | O1-S2-C4-N5 -68°; O1-S2-C9-C10 42°; C14-C15-O16-C17 114°; C15-O16-C17-S18 69°; O16-C17-S18-C19 67° | 0.255 |

O=S(=O)(c1nnc[nH]1)[C@@]12[C@H](Br)CC[C@@H]1[C@H]2OCSc1ccccn1:

| conformer | shape | ΔE (eV) |
| --- | --- | --- |
| 1 | O1-S2-C4-N5 131°; O1-S2-C9-C10 -158°; C14-C15-O16-C17 -73°; C15-O16-C17-S18 162°; O16-C17-S18-C19 -75°; hydrogen bond N8-H···O16 2.01 Å | 0.000 |
| 2 | O1-S2-C4-N5 -37°; O1-S2-C9-C10 -153°; C14-C15-O16-C17 -92°; C15-O16-C17-S18 -63°; O16-C17-S18-C19 -67° | 0.032 |
| 3 | O1-S2-C4-N5 134°; O1-S2-C9-C10 -160°; C14-C15-O16-C17 -72°; C15-O16-C17-S18 -66°; O16-C17-S18-C19 94°; hydrogen bond N8-H···O16 2.02 Å | 0.082 |
| 4 | O1-S2-C4-N5 151°; O1-S2-C9-C10 -152°; C14-C15-O16-C17 -72°; C15-O16-C17-S18 159°; O16-C17-S18-C19 -78°; hydrogen bond N8-H···O16 2.27 Å | 0.097 |
| 5 | O1-S2-C4-N5 -48°; O1-S2-C9-C10 -49°; C14-C15-O16-C17 -81°; C15-O16-C17-S18 -75°; O16-C17-S18-C19 -73° | 0.182 |

O=S(=O)(c1nnc[nH]1)[C@@H]1CCCN1:

| conformer | shape | ΔE (eV) |
| --- | --- | --- |
| 1 | O1-S2-C4-N5 63°; O1-S2-C9-C10 61°; hydrogen bond N13-H···N5 2.30 Å | 0.000 |
| 2 | O1-S2-C4-N5 45°; O1-S2-C9-C10 -55° | 0.001 |
| 3 | O1-S2-C4-N5 173°; O1-S2-C9-C10 65° | 0.027 |
| 4 | O1-S2-C4-N5 -167°; O1-S2-C9-C10 34° | 0.059 |